# Reaction thermochemistry (computed, gas phase, 298.15 K, ±0.7 kcal/mol)

reaction                                                                                                          type                                             ΔH (kcal/mol)
CSC(=O)CC(N)=O + C (methane) ⇌ CC(N)=O (acetamide) + CSC(C)=O                                                     exchange of groups with methane                  2.8
CSC(=O)CC(N)=O + O (water) ⇌ CSC(=O)CC(=O)O + N (ammonia)                                                         hydrolysis of the C(=O)-N bond                   4.4
C[Si](C)(C)C(=O)CC(=O)Br + O (water) ⇌ C[Si](C)(C)C(O)(O)CC(=O)Br                                                 hydration of the carbonyl group                  -7.9
C[Si](C)(C)C(=O)CC(=O)Br + CN (methylamine) ⇌ CN=C(CC(=O)Br)[Si](C)(C)C + O (water)                               imine formation with methylamine                 -5.2
C[Si](C)(C)C(=O)CC(=O)O + CO (methanol) ⇌ COC(O)(CC(=O)O)[Si](C)(C)C                                              addition of methanol to the carbonyl group       -9.9
C[Si](C)(C)C(=O)CC(=O)O + NO (hydroxylamine) ⇌ C[Si](C)(C)C(CC(=O)O)=NO + O (water)                               oxime formation                                  -17.5
C[Si](C)(C)C(=O)CC(=O)S(C)(=O)=O + NO (hydroxylamine) ⇌ C[Si](C)(C)C(CC(=O)S(C)(=O)=O)=NO + O (water)             oxime formation                                  -17.6
C[Si](C)(C)C(=O)CC(=O)S(C)(=O)=O + ClCl (chlorine) ⇌ C[Si](C)(C)C(=O)CC(=O)S(=O)(=O)CCl + Cl (hydrogen chloride)  chlorination of a saturated carbon               -20.5
C[Si](C)(C)C(=O)CC(=O)c1ccc(N)cc1 + C (methane) ⇌ CCC(=O)c1ccc(N)cc1 + C[Si](C)(C)C=O                             exchange of groups with methane                  12.1
C[Si](C)(C)C(=O)CC(=O)c1ccc(N)cc1 + CO (methanol) ⇌ COC(O)(CC(=O)[Si](C)(C)C)c1ccc(N)cc1                          addition of methanol to the carbonyl group       -7.8
Cc1ccc(C(=O)CC(=O)CC#N)cc1 + NO (hydroxylamine) ⇌ Cc1ccc(C(CC(=O)CC#N)=NO)cc1 + O (water)                         oxime formation                                  -9.7
Cc1ccc(C(=O)CC(=O)CC#N)cc1 + O (water) ⇌ Cc1ccc(C(=O)CC(O)(O)CC#N)cc1                                             hydration of the carbonyl group                  -9.7
Cc1ccc(C(=O)CC(=O)O)cc1 + CN (methylamine) ⇌ CN=C(CC(=O)O)c1ccc(C)cc1 + O (water)                                 imine formation with methylamine                 -1.5
Cc1ccc(C(=O)CC(=O)O)cc1 + O[N+](=O)[O-] (nitric acid) ⇌ Cc1ccc(C(=O)CC(=O)O)cc1[N+](=O)[O-] + O (water)           nitration of the aromatic ring with nitric acid  -26.7
N#CC(=O)CC(=O)C(F)F + CN (methylamine) ⇌ CN=C(CC(=O)C#N)C(F)F + O (water)                                         imine formation with methylamine                 -7.0
N#CC(=O)CC(=O)C(F)F + NO (hydroxylamine) ⇌ N#CC(CC(=O)C(F)F)=NO + O (water)                                       oxime formation                                  -16.2